Calculated conformers (gas phase, atoms numbered as in the SMILES, hydrogens last, from a machine-learned potential, ±0.004 eV):

C=C[C@@H]1CC[C@@H](C2CCC2)C1:

conformer: shape, energy above the lowest (eV)
1: C1-C2-C3-C4 -122°; C5-C6-C7-C8 -67°, 0.000
2: C1-C2-C3-C4 -122°; C5-C6-C7-C8 177°, 0.020
3: C1-C2-C3-C4 -4°; C5-C6-C7-C8 -67°, 0.030
4: C1-C2-C3-C4 123°; C5-C6-C7-C8 -67°, 0.032
5: C1-C2-C3-C4 -122°; C5-C6-C7-C8 -70°, 0.046

NC(=O)CC(=O)/C=C/CC1CC1:

1: H13-N1-C2-O3 -8°; N1-C2-C4-C5 -62°; C2-C4-C5-O6 88°; C4-C5-C7-C8 11°; C7-C8-C9-C10 5°, 0.000
2: H13-N1-C2-O3 -168°; N1-C2-C4-C5 -62°; C2-C4-C5-O6 86°; C4-C5-C7-C8 10°; C7-C8-C9-C10 121°, 0.002
3: H13-N1-C2-O3 -168°; N1-C2-C4-C5 -62°; C2-C4-C5-O6 88°; C4-C5-C7-C8 10°; C7-C8-C9-C10 -2°, 0.002
4: H13-N1-C2-O3 168°; N1-C2-C4-C5 62°; C2-C4-C5-O6 -86°; C4-C5-C7-C8 -10°; C7-C8-C9-C10 116°, 0.013
5: H13-N1-C2-O3 -164°; N1-C2-C4-C5 -35°; C2-C4-C5-O6 26°; C4-C5-C7-C8 178°; C7-C8-C9-C10 1°; hydrogen bond N1-H···O6 1.97 Å, 0.019

NC(=O)CC(=O)/C=C\CC1CC1:

1: H13-N1-C2-O3 9°; N1-C2-C4-C5 33°; C2-C4-C5-O6 -25°; C4-C5-C7-C8 161°; C7-C8-C9-C10 108°; hydrogen bond N1-H···O6 1.96 Å, 0.000
2: H13-N1-C2-O3 -166°; N1-C2-C4-C5 -38°; C2-C4-C5-O6 34°; C4-C5-C7-C8 163°; C7-C8-C9-C10 110°; hydrogen bond N1-H···O6 1.98 Å, 0.002
3: H13-N1-C2-O3 8°; N1-C2-C4-C5 32°; C2-C4-C5-O6 -24°; C4-C5-C7-C8 163°; C7-C8-C9-C10 93°; hydrogen bond N1-H···O6 1.96 Å, 0.006
4: H13-N1-C2-O3 9°; N1-C2-C4-C5 35°; C2-C4-C5-O6 -26°; C4-C5-C7-C8 -180°; C7-C8-C9-C10 180°; hydrogen bond N1-H···O6 1.96 Å, 0.006
5: H13-N1-C2-O3 -166°; N1-C2-C4-C5 -34°; C2-C4-C5-O6 27°; C4-C5-C7-C8 164°; C7-C8-C9-C10 -141°; hydrogen bond N1-H···O6 1.97 Å, 0.007

c1nn[nH]c1CO[C@@H]1CCC[C@@H]2CCN[C@@H]21:

1: N4-C5-C6-O7 -4°; C5-C6-O7-C8 -80°; C6-O7-C8-C9 -91°; hydrogen bond N4-H···N15 1.88 Å, 0.000
2: N4-C5-C6-O7 29°; C5-C6-O7-C8 -164°; C6-O7-C8-C9 -64°; O7 on C8 equatorial; C13 on C12 equatorial; N15 on C16 axial, 0.111
3: N4-C5-C6-O7 35°; C5-C6-O7-C8 74°; C6-O7-C8-C9 -149°; O7 on C8 equatorial; C13 on C12 equatorial; N15 on C16 axial, 0.114
4: N4-C5-C6-O7 52°; C5-C6-O7-C8 -175°; C6-O7-C8-C9 -175°; O7 on C8 equatorial; C13 on C12 equatorial; N15 on C16 axial, 0.141
5: N4-C5-C6-O7 57°; C5-C6-O7-C8 -131°; C6-O7-C8-C9 -138°; hydrogen bond N4-H···N15 1.95 Å, 0.146

O=C(O)C/C=C/[C@@H](O)c1ccc(Cl)cc1:

1: O1-C2-O3-H16 0°; O1-C2-C4-C5 -8°; C2-C4-C5-C6 -124°; C5-C6-C7-O8 121°; C6-C7-O8-H22 -54°, 0.000
2: O1-C2-O3-H16 0°; O1-C2-C4-C5 7°; C2-C4-C5-C6 126°; C5-C6-C7-O8 117°; C6-C7-O8-H22 -53°, 0.003
3: O1-C2-O3-H16 -1°; O1-C2-C4-C5 -6°; C2-C4-C5-C6 114°; C5-C6-C7-O8 -11°; C6-C7-O8-H22 167°, 0.016
4: O1-C2-O3-H16 0°; O1-C2-C4-C5 -3°; C2-C4-C5-C6 118°; C5-C6-C7-O8 -9°; C6-C7-O8-H22 167°, 0.016
5: O1-C2-O3-H16 0°; O1-C2-C4-C5 -5°; C2-C4-C5-C6 -124°; C5-C6-C7-O8 -7°; C6-C7-O8-H22 -56°, 0.045

O=C(O)C/C=C\[C@@H](O)c1ccc(Cl)cc1:

1: O1-C2-O3-H16 1°; O1-C2-C4-C5 39°; C2-C4-C5-C6 -77°; C5-C6-C7-O8 101°; C6-C7-O8-H22 -62°; hydrogen bond O8-H···O1 2.01 Å, 0.000
2: O1-C2-O3-H16 0°; O1-C2-C4-C5 -68°; C2-C4-C5-C6 85°; C5-C6-C7-O8 -10°; C6-C7-O8-H22 -54°; hydrogen bond O8-H···O1 1.89 Å, 0.051
3: O1-C2-O3-H16 0°; O1-C2-C4-C5 -110°; C2-C4-C5-C6 -97°; C5-C6-C7-O8 95°; C6-C7-O8-H22 -58°, 0.078
4: O1-C2-O3-H16 1°; O1-C2-C4-C5 -104°; C2-C4-C5-C6 90°; C5-C6-C7-O8 122°; C6-C7-O8-H22 173°, 0.081